Reaction energies (computed, gas phase, 298.15 K, from a machine-learned potential, ±3 kJ/mol)

reaction	type	reaction enthalpy (kJ/mol)	ΔG (kJ/mol)
CCC1CCC1 (ethylcyclobutane) + O=CNO ⇌ O=C(CC1CCC1)NO + C (methane)	reverse of the exchange of groups with methane	-41.9	-33.8
NCC(CS)CCCCCl ⇌ C=CCCC(CN)CS + Cl (hydrogen chloride)	reverse of the addition of hydrogen chloride to the C=C bond	61.0	12.6
CNc1cnc(Cl)c(F)c1 + Cl (hydrogen chloride) ⇌ CNc1cncc(F)c1 + ClCl (chlorine)	reverse of the chlorination of the aromatic ring	118.6	116.7
CCN (ethylamine) + NCNC=O ⇌ NCNC(=O)CN + C (methane)	reverse of the exchange of groups with methane	-44.4	-35.6
CC(C)C(Cl)N(C)N=O + Cl (hydrogen chloride) ⇌ CC(C)CN(C)N=O + ClCl (chlorine)	reverse of the chlorination of a saturated carbon	127.0	123.7
SC=CNCC1CC=CCC1 ⇌ C=CCNC=CS + C=CC=C (1,3-butadiene)	reverse of the Diels-Alder reaction with 1,3-butadiene	166.5	104.3
NC(=O)COCCl + Cl (hydrogen chloride) ⇌ COCC(N)=O + ClCl (chlorine)	reverse of the chlorination of a saturated carbon	130.5	127.3
CP(C)N1CNCC1(C)Cl + Cl (hydrogen chloride) ⇌ CC1CNCN1P(C)C + ClCl (chlorine)	reverse of the chlorination of a saturated carbon	161.0	156.9